Computed torsional energies (gas phase, the rest relaxed at each angle, atoms numbered as in the SMILES, hydrogens last, machine-learned potential, ±0.4 kJ/mol):

**C=CCCBr**

C2-C3-C4-Br5 angle (degrees),energy (kJ/mol)
0,24
15,20
30,13
45,5
60,1
75,2
90,7
105,13
120,15
135,12
150,6
165,2
180,0
195,2
210,6
225,12
240,15
255,13
270,7
285,2
300,1
315,5
330,13
345,20

**N=COC(F)(F)F**

C2-O3-C4-F5 angle (degrees),energy (kJ/mol)
0,9
15,8
30,5
45,2
60,0
75,2
90,5
105,8
120,9
135,8
150,5
165,2
180,0
195,2
210,5
225,8
240,9
255,8
270,5
285,2
300,0
315,2
330,5
345,8